Conformers (calculated, isolated molecules, atoms numbered as in the SMILES, hydrogens last, ±0.4 kJ/mol)

CC[C@]1(NC(C)=O)CCN[C@@H]1SC:

conformer,shape,ΔE (kJ/mol)
1,C1-C2-C3-N4 -57°; C2-C3-N4-C5 -62°; C3-N4-C5-C6 -171°; N10-C11-S12-C13 63°,0.00
2,C1-C2-C3-N4 56°; C2-C3-N4-C5 59°; C3-N4-C5-C6 -173°; N10-C11-S12-C13 60°,3.90
3,C1-C2-C3-N4 60°; C2-C3-N4-C5 65°; C3-N4-C5-C6 171°; N10-C11-S12-C13 155°,3.96
4,C1-C2-C3-N4 -179°; C2-C3-N4-C5 -174°; C3-N4-C5-C6 -179°; N10-C11-S12-C13 73°,7.46
5,C1-C2-C3-N4 -180°; C2-C3-N4-C5 -69°; C3-N4-C5-C6 171°; N10-C11-S12-C13 72°,9.02

CC[C@]1(N[C@H](C)c2cnnc(O)c2)C[C@H](C(=O)O)CCN1:

conformer,shape,ΔE (kJ/mol)
1,C1-C2-C3-N4 53°; C2-C3-N4-C5 45°; C3-N4-C5-C6 -160°; N4-C5-C7-C8 -124°; N10-C11-O12-H33 0°,0.00
2,C1-C2-C3-N4 -89°; C2-C3-N4-C5 50°; C3-N4-C5-C6 -169°; N4-C5-C7-C8 -149°; N10-C11-O12-H33 0°; C2 on C3 axial; N4 on C3 equatorial; C16 on C15 axial,4.58
3,C1-C2-C3-N4 67°; C2-C3-N4-C5 -178°; C3-N4-C5-C6 -153°; N4-C5-C7-C8 -147°; N10-C11-O12-H33 1°,9.06
4,C1-C2-C3-N4 -89°; C2-C3-N4-C5 49°; C3-N4-C5-C6 -169°; N4-C5-C7-C8 -150°; N10-C11-O12-H33 0°; C2 on C3 axial; N4 on C3 equatorial; C16 on C15 axial,9.49
5,C1-C2-C3-N4 -69°; C2-C3-N4-C5 -68°; C3-N4-C5-C6 -142°; N4-C5-C7-C8 -144°; N10-C11-O12-H33 0°,11.71

CC[C@]1(N[C@@H](C)c2cnnc(O)c2)C[C@H](C(=O)O)CCN1:

conformer,shape,ΔE (kJ/mol)
1,C1-C2-C3-N4 60°; C2-C3-N4-C5 40°; C3-N4-C5-C6 69°; N4-C5-C7-C8 141°; N10-C11-O12-H33 0°; C2 on C3 equatorial; N4 on C3 axial; C16 on C15 equatorial,0.00
2,C1-C2-C3-N4 -56°; C2-C3-N4-C5 -51°; C3-N4-C5-C6 171°; N4-C5-C7-C8 -58°; N10-C11-O12-H33 1°; C2 on C3 equatorial; N4 on C3 axial; C16 on C15 equatorial,0.57
3,C1-C2-C3-N4 178°; C2-C3-N4-C5 42°; C3-N4-C5-C6 70°; N4-C5-C7-C8 -52°; N10-C11-O12-H33 0°; C2 on C3 equatorial; N4 on C3 axial; C16 on C15 equatorial,6.12
4,C1-C2-C3-N4 -50°; C2-C3-N4-C5 -76°; C3-N4-C5-C6 65°; N4-C5-C7-C8 -69°; N10-C11-O12-H33 0°; C2 on C3 equatorial; N4 on C3 axial; C16 on C15 equatorial,11.27
5,C1-C2-C3-N4 63°; C2-C3-N4-C5 67°; C3-N4-C5-C6 162°; N4-C5-C7-C8 -59°; N10-C11-O12-H33 0°; C2 on C3 equatorial; N4 on C3 axial; C16 on C15 equatorial,15.69

CC[C@]1(NC(F)F)CC[C@H]2CCNC[C@H]21:

conformer,shape,ΔE (kJ/mol)
1,C1-C2-C3-N4 54°; C2-C3-N4-C5 61°; C3-N4-C5-F6 161°; C9 on C10 axial; C3 on C15 equatorial,0.00
2,C1-C2-C3-N4 -85°; C2-C3-N4-C5 61°; C3-N4-C5-F6 160°; C9 on C10 axial; C3 on C15 equatorial,4.18
3,C1-C2-C3-N4 55°; C2-C3-N4-C5 61°; C3-N4-C5-F6 -80°; C9 on C10 axial; C3 on C15 equatorial,4.57
4,C1-C2-C3-N4 50°; C2-C3-N4-C5 48°; C3-N4-C5-F6 81°; C9 on C10 axial; C3 on C15 equatorial,9.65
5,C1-C2-C3-N4 -179°; C2-C3-N4-C5 53°; C3-N4-C5-F6 154°; C9 on C10 axial; C3 on C15 equatorial,10.33